Calculated isomers (gas phase, 298.15 K):

C13H23N4O3PS (±0.3 kcal/mol):

{"isomer": "CC(=O)[C@@H]1C[C@H](Cn2ncnn2)CC[C@]1(P(C)C)S(C)(=O)=O", "enthalpy_above_the_lowest_of_these_kcal_per_mol": 3.3}
{"isomer": "CC(=O)[C@@H]1C[C@@H](Cn2ncnn2)CC[C@]1(P(C)C)S(C)(=O)=O", "enthalpy_above_the_lowest_of_these_kcal_per_mol": 2.3}
{"isomer": "CC(=O)[C@@H]1C[C@@H](Cn2ncnn2)CC[C@@]1(P(C)C)S(C)(=O)=O", "enthalpy_above_the_lowest_of_these_kcal_per_mol": 1.9}
{"isomer": "CC(=O)[C@@H]1C[C@H](Cn2ncnn2)CC[C@@]1(P(C)C)S(C)(=O)=O", "enthalpy_above_the_lowest_of_these_kcal_per_mol": 0.0}

C5H5N3O3 (±0.5 kcal/mol):

{"isomer": "COc1nccnc1[N+](=O)[O-]", "enthalpy_above_the_lowest_of_these_kcal_per_mol": 75.9}
{"isomer": "O=[N+]([O-])c1ccnc(CO)n1", "enthalpy_above_the_lowest_of_these_kcal_per_mol": 65.5}
{"isomer": "CC(=O)c1nnc(C(N)=O)o1", "enthalpy_above_the_lowest_of_these_kcal_per_mol": 4.3}
{"isomer": "NC(=O)c1cc(C(N)=O)on1", "enthalpy_above_the_lowest_of_these_kcal_per_mol": 0.0}

C12H11NO4S (±0.3 kcal/mol):

{"isomer": "CS(=O)(=O)[C@@H]1COC(=O)[C@@H]1c1ccc(C#N)cc1", "enthalpy_above_the_lowest_of_these_kcal_per_mol": 2.5}
{"isomer": "CS(=O)(=O)[C@@H]1COC(=O)[C@H]1c1ccc(C#N)cc1", "enthalpy_above_the_lowest_of_these_kcal_per_mol": 0.0}

C5H11NO2S2 (±0.2 kcal/mol):

{"isomer": "NS(=O)(=O)[C@@H]1CCC[C@@H]1S", "enthalpy_above_the_lowest_of_these_kcal_per_mol": 1.9}
{"isomer": "NS(=O)(=O)[C@@H]1CCC[C@H]1S", "enthalpy_above_the_lowest_of_these_kcal_per_mol": 0.0}